## Enthalpies of isomers (computed, gas phase, 298.15 K, machine-learned potential, ±1.3 kJ/mol)

### C6H8O2

isomer	enthalpy above the lowest of these (kJ/mol)
C=C[C@@H]1CCOC1=O	0
C#C[C@@H]1CO[C@@H](O)C1	152
C#CC/C=C\OCO	232
CO[C@@H]1C=C1[C@@H]1CO1	371

### C10H8F3N

isomer	enthalpy above the lowest of these (kJ/mol)
N=C/C=C/c1ccc(C(F)(F)F)cc1	0
N=C/C=C\c1ccc(C(F)(F)F)cc1	17